**Enthalpies of homolysis (computed, isolated molecules, 298.15 K, machine-learned potential, ±0.5 kcal/mol)**

**O=C1CCC(C(F)(F)F)CC1Cl**

bond	radicals formed	enthalpy of homolysis (kcal/mol)
C-C	O=C1CC[CH]CC1Cl + F[C](F)F	100.0
C-F	O=C1CCC([C](F)F)CC1Cl + [F]	127.7
C-Cl	O=C1[CH]CC(C(F)(F)F)CC1 + [Cl]	74.7
C-H	O=C1[CH]CC(C(F)(F)F)CC1Cl + [H]	92.2
C-H	O=C1C[CH]C(C(F)(F)F)CC1Cl + [H]	99.7
C-H	O=C1CC[C](C(F)(F)F)CC1Cl + [H]	100.7
C-H	O=C1CCC(C(F)(F)F)[CH]C1Cl + [H]	98.9
C-H	O=C1CCC(C(F)(F)F)C[C]1Cl + [H]	88.3

**O=C1CCC(C(F)(F)F)CC1F**

bond	radicals formed	enthalpy of homolysis (kcal/mol)
C-C	O=C1CC[CH]CC1F + F[C](F)F	100.0
C-F	O=C1CCC([C](F)F)CC1F + [F]	127.7
C-F	O=C1[CH]CC(C(F)(F)F)CC1 + [F]	102.8
C-H	O=C1[CH]CC(C(F)(F)F)CC1F + [H]	92.4
C-H	O=C1C[CH]C(C(F)(F)F)CC1F + [H]	99.8
C-H	O=C1CC[C](C(F)(F)F)CC1F + [H]	100.6
C-H	O=C1CCC(C(F)(F)F)[CH]C1F + [H]	100.7
C-H	O=C1CCC(C(F)(F)F)C[C]1F + [H]	89.0

**O=C1CCC(C(F)(F)F)CC1O**

bond	radicals formed	enthalpy of homolysis (kcal/mol)
C-C	O=C1CC[CH]CC1O + F[C](F)F	99.4
C-F	O=C1CCC([C](F)F)CC1O + [F]	127.6
C-O	O=C1[CH]CC(C(F)(F)F)CC1 + [OH]	89.4
C-H	O=C1[CH]CC(C(F)(F)F)CC1O + [H]	94.3
C-H	O=C1C[CH]C(C(F)(F)F)CC1O + [H]	99.9
C-H	O=C1CC[C](C(F)(F)F)CC1O + [H]	100.1
C-H	O=C1CCC(C(F)(F)F)[CH]C1O + [H]	100.9
C-H	O=C1CCC(C(F)(F)F)C[C]1O + [H]	78.3
O-H	[O]C1CC(C(F)(F)F)CCC1=O + [H]	107.5

**O=C1CCC(C2CC2)CC1Br**

bond	radicals formed	enthalpy of homolysis (kcal/mol)
C-C	O=C1CC[CH]CC1Br + [CH]1CC1	99.3
C-Br	O=C1[CH]CC(C2CC2)CC1 + [Br]	61.8
C-H	O=C1[CH]CC(C2CC2)CC1Br + [H]	94.4
C-H	O=C1C[CH]C(C2CC2)CC1Br + [H]	99.1
C-H	O=C1CC[C](C2CC2)CC1Br + [H]	97.7
C-H	O=C1CCC([C]2CC2)CC1Br + [H]	106.8
C-H	O=C1CCC(C2[CH]C2)CC1Br + [H]	109.0
C-H	O=C1CCC(C2CC2)[CH]C1Br + [H]	95.4
C-H	O=C1CCC(C2CC2)C[C]1Br + [H]	89.5

**O=C1CCC(C2CC2)CC1C(F)(F)F**

bond	radicals formed	enthalpy of homolysis (kcal/mol)
C-C	O=C1CC[CH]CC1C(F)(F)F + [CH]1CC1	98.9
C-C	O=C1[CH]CC(C2CC2)CC1 + F[C](F)F	88.7
C-F	O=C1CCC(C2CC2)CC1[C](F)F + [F]	126.5
C-H	O=C1[CH]CC(C2CC2)CC1C(F)(F)F + [H]	91.8
C-H	O=C1C[CH]C(C2CC2)CC1C(F)(F)F + [H]	99.3
C-H	O=C1CC[C](C2CC2)CC1C(F)(F)F + [H]	96.5
C-H	O=C1CCC([C]2CC2)CC1C(F)(F)F + [H]	106.2
C-H	O=C1CCC(C2[CH]C2)CC1C(F)(F)F + [H]	108.9
C-H	O=C1CCC(C2CC2)[CH]C1C(F)(F)F + [H]	99.4
C-H	O=C1CCC(C2CC2)C[C]1C(F)(F)F + [H]	93.8

**O=C1CCC(C2CC2)CC1F**

bond	radicals formed	enthalpy of homolysis (kcal/mol)
C-C	O=C1CC[CH]CC1F + [CH]1CC1	99.0
C-F	O=C1[CH]CC(C2CC2)CC1 + [F]	103.2
C-H	O=C1[CH]CC(C2CC2)CC1F + [H]	93.8
C-H	O=C1C[CH]C(C2CC2)CC1F + [H]	99.2
C-H	O=C1CC[C](C2CC2)CC1F + [H]	96.8
C-H	O=C1CCC([C]2CC2)CC1F + [H]	106.8
C-H	O=C1CCC(C2[CH]C2)CC1F + [H]	109.0
C-H	O=C1CCC(C2CC2)[CH]C1F + [H]	99.9
C-H	O=C1CCC(C2CC2)C[C]1F + [H]	88.4

**O=C1CCC(C2CC2)CC1S**

bond	radicals formed	enthalpy of homolysis (kcal/mol)
C-C	O=C1CC[CH]CC1S + [CH]1CC1	98.6
C-S	O=C1[CH]CC(C2CC2)CC1 + [SH]	65.9
C-H	O=C1[CH]CC(C2CC2)CC1S + [H]	91.5
C-H	O=C1C[CH]C(C2CC2)CC1S + [H]	99.0
C-H	O=C1CC[C](C2CC2)CC1S + [H]	96.5
C-H	O=C1CCC([C]2CC2)CC1S + [H]	106.8
C-H	O=C1CCC(C2[CH]C2)CC1S + [H]	109.0
C-H	O=C1CCC(C2CC2)[CH]C1S + [H]	98.0
C-H	O=C1CCC(C2CC2)C[C]1S + [H]	79.4
S-H	O=C1CCC(C2CC2)CC1[S] + [H]	87.5

**O=C1CCC(C2CC2)CC1[N+](=O)[O-]**

bond	radicals formed	enthalpy of homolysis (kcal/mol)
C-C	O=C1CC[CH]CC1[N+](=O)[O-] + [CH]1CC1	98.9
C-H	O=C1[CH]CC(C2CC2)CC1[N+](=O)[O-] + [H]	91.1
C-H	O=C1C[CH]C(C2CC2)CC1[N+](=O)[O-] + [H]	99.2
C-H	O=C1CC[C](C2CC2)CC1[N+](=O)[O-] + [H]	95.9
C-H	O=C1CCC([C]2CC2)CC1[N+](=O)[O-] + [H]	106.3
C-H	O=C1CCC(C2[CH]C2)CC1[N+](=O)[O-] + [H]	109.0
C-H	O=C1CCC(C2CC2)[CH]C1[N+](=O)[O-] + [H]	99.4
C-H	O=C1CCC(C2CC2)C[C]1[N+](=O)[O-] + [H]	93.8
C-N	O=C1[CH]CC(C2CC2)CC1 + O=[N+][O-]	50.3